Calculated conformers of CN([C@@H]1CCCNC1)[C@@]12CNCC[C@H]1CC[C@@H]1CCCCN[C@@H]1S2 (gas phase, atoms numbered as in the SMILES, hydrogens last, machine-learned potential, ±0.1 kcal/mol)

conformer: shape | energy above the lowest (kcal/mol)
1: C1-N2-C3-C4 82°; C1-N2-C9-C10 -147°; N2 on C3 equatorial; N2 on C9 axial; S24 on C9 equatorial; C15 on C14 equatorial | 0.00
2: C1-N2-C3-C4 47°; C1-N2-C9-C10 -94°; N2 on C3 equatorial; N2 on C9 axial; S24 on C9 equatorial; C15 on C14 equatorial | 0.66
3: C1-N2-C3-C4 69°; C1-N2-C9-C10 48°; N2 on C3 equatorial; N2 on C9 axial; S24 on C9 equatorial; C15 on C14 equatorial | 1.46
4: C1-N2-C3-C4 83°; C1-N2-C9-C10 -146°; N2 on C3 equatorial; N2 on C9 axial; S24 on C9 equatorial; C15 on C14 equatorial | 1.99
5: C1-N2-C3-C4 168°; C1-N2-C9-C10 -141°; N2 on C3 equatorial; N2 on C9 axial; S24 on C9 equatorial; C15 on C14 equatorial | 7.05